Reaction energies, calculated (isolated molecules, 298.15 K, from a machine-learned potential, ±0.7 kcal/mol)

reaction: type | reaction enthalpy (kcal/mol) | Gibbs energy of reaction (kcal/mol) | log10 K
FC[SiH2]C1CCC1 + chlorine (ClCl) → FC[SiH2]C1CCC1Cl + hydrogen chloride (Cl): chlorination of a saturated carbon | -32.7 | -32.3 | 23.7
FC[SiH2]C1CCC1 + chlorine (ClCl) → FC[SiH2]C1CC(Cl)C1 + hydrogen chloride (Cl): chlorination of a saturated carbon | -32.5 | -32.4 | 23.8
FC[SiH2]C1CCC1 + hydrogen ([H][H]) → CCCC[SiH2]CF: opening of the four-membered ring with hydrogen | -36.2 | -29.6 | 21.7
FC[SiH2]C1CCC1 + hydrogen ([H][H]) → CCC(C)[SiH2]CF: opening of the four-membered ring with hydrogen | -34.8 | -27.7 | 20.3
FC[SiH2]CCc1ccccc1 + nitric acid (O[N+](=O)[O-]) → O=[N+]([O-])c1ccccc1CC[SiH2]CF + water (O): nitration of the aromatic ring with nitric acid | -27.9 | -26.5 | 19.4
FC[SiH2]CCc1ccccc1 + chlorine (ClCl) → FC[SiH2]CCc1ccc(Cl)cc1 + hydrogen chloride (Cl): chlorination of the aromatic ring | -29.3 | -28.6 | 21.0
FC[SiH2]CCc1ccccc1 + chlorine (ClCl) → FC(Cl)[SiH2]CCc1ccccc1 + hydrogen chloride (Cl): chlorination of a saturated carbon | -31.3 | -30.4 | 22.3
FC[SiH2]CCc1ccccc1 + nitric acid (O[N+](=O)[O-]) → O=[N+]([O-])c1cccc(CC[SiH2]CF)c1 + water (O): nitration of the aromatic ring with nitric acid | -30.5 | -28.7 | 21.1
FC[SiH2]Cc1ccncc1 + chlorine (ClCl) → FC[SiH2]Cc1ccncc1Cl + hydrogen chloride (Cl): chlorination of the aromatic ring | -29.4 | -28.6 | 21.0
FC[SiH2]Cc1ccncc1 + chlorine (ClCl) → FC[SiH2]Cc1ccnc(Cl)c1 + hydrogen chloride (Cl): chlorination of the aromatic ring | -31.0 | -30.3 | 22.2
FC[SiH2]Cc1ccncc1 + nitric acid (O[N+](=O)[O-]) → O=[N+]([O-])c1cc(C[SiH2]CF)ccn1 + water (O): nitration of the aromatic ring with nitric acid | -29.0 | -27.4 | 20.1
FC[SiH2]Cc1ccncc1 + methane (C) → C[SiH2]CF + Cc1ccncc1: exchange of groups with methane | 2.3 | -0.9 | 0.7
FC[SiH2]c1ccncc1 + chlorine (ClCl) → FC[SiH2]c1ccnc(Cl)c1 + hydrogen chloride (Cl): chlorination of the aromatic ring | -30.9 | -30.2 | 22.2
FC[SiH2]c1ccncc1 + nitric acid (O[N+](=O)[O-]) → O=[N+]([O-])c1cnccc1[SiH2]CF + water (O): nitration of the aromatic ring with nitric acid | -30.6 | -28.6 | 20.9
FC[SiH2]c1ccncc1 + chlorine (ClCl) → FC[SiH2]c1ccncc1Cl + hydrogen chloride (Cl): chlorination of the aromatic ring | -29.9 | -29.1 | 21.4
FC[SiH2]c1ccncc1 + nitric acid (O[N+](=O)[O-]) → O=[N+]([O-])c1cc([SiH2]CF)ccn1 + water (O): nitration of the aromatic ring with nitric acid | -28.6 | -27.1 | 19.9